Calculated geometry (isolated molecules, Å, at the energy minimum):

34
C10H16ClNO4S2
C 0.88 -1.82 2.51
C 0.88 -3.09 1.67
H 0.14 -3.87 -0.19
H -2.35 0.32 -2.03
H -0.15 -1.55 2.77
C -1.63 1.02 -2.45
H -0.38 -0.15 0.79
O 1.20 2.00 0.55
C 1.11 1.00 -0.10
H 1.39 0.27 2.41
H -0.83 0.44 -2.92
H -1.80 -2.60 -0.01
H 0.45 -3.90 2.27
N -1.08 1.85 -1.40
O -1.29 -2.73 0.79
H 0.16 3.51 -1.17
H 1.90 -3.36 1.42
H -1.69 3.15 0.12
C 0.66 -0.32 0.49
H -2.86 1.89 -0.31
C 1.22 2.01 -2.22
H -2.65 3.30 -1.37
S 0.69 -1.67 -0.71
S 1.81 -2.03 4.06
C -0.07 2.75 -1.92
C -2.13 2.59 -0.71
Cl 3.18 -0.82 1.40
C 1.44 -0.61 1.77
O 1.96 2.26 -3.12
H -2.13 1.61 -3.23
H -0.37 3.25 -2.85
O 1.46 0.92 -1.41
C 0.06 -2.96 0.40
H 0.82 -2.68 4.70

Structure: CN(C)CC(=O)OC(=O)[C@H]1S[C@H](O)C[C@@H](S)[C@H]1Cl

26
C7H11BrN6O
H -0.30 0.45 2.16
H 2.66 -0.36 -2.04
C 2.25 -0.03 -1.10
H -2.11 -0.50 -1.47
C -2.26 -0.46 -0.39
H 1.19 1.24 0.66
H -2.06 0.65 2.04
H -1.23 2.20 0.39
C 1.10 3.04 -0.40
H -1.13 1.54 -1.25
C -1.20 0.06 1.69
C 0.75 1.62 -0.27
N 1.00 -2.36 1.19
H -3.16 0.13 -0.17
C 0.56 -2.82 -0.00
H -1.33 -0.97 2.03
N 1.35 4.17 -0.50
C -0.77 1.42 -0.23
O 1.27 0.91 -1.39
Br -0.53 -4.30 -0.17
N 0.98 -2.11 -1.04
N -1.07 0.08 0.24
N 1.72 -1.30 0.89
N 1.70 -1.19 -0.42
H -2.42 -1.48 -0.03
H 3.03 0.36 -0.44

Structure: CN(C)C[C@H](C#N)OCn1nnc(Br)n1